**Computed conformers (isolated molecules, atoms numbered as in the SMILES, hydrogens last, from a machine-learned potential, ±0.1 kcal/mol)**

**CC[C@H]1C[C@@H](N)CS1**

{"conformer": "1", "shape": "C1-C2-C3-C4 179°; C4-C5-N6-H18 -179°", "energy_above_the_lowest_kcal_per_mol": 0.00}
{"conformer": "2", "shape": "C1-C2-C3-C4 179°; C4-C5-N6-H18 54°", "energy_above_the_lowest_kcal_per_mol": 0.32}
{"conformer": "3", "shape": "C1-C2-C3-C4 65°; C4-C5-N6-H18 -178°", "energy_above_the_lowest_kcal_per_mol": 0.34}
{"conformer": "4", "shape": "C1-C2-C3-C4 65°; C4-C5-N6-H18 54°", "energy_above_the_lowest_kcal_per_mol": 0.68}
{"conformer": "5", "shape": "C1-C2-C3-C4 73°; C4-C5-N6-H18 73°", "energy_above_the_lowest_kcal_per_mol": 0.99}

**CC[C@H]1C[C@H](/N=N/c2cn[nH]c2)CC[C@@]1(C)B(O)O**

{"conformer": "1", "shape": "C1-C2-C3-C4 55°; C4-C5-N6-N7 113°; N6-N7-C8-C9 -180°; C14-C15-B17-O18 -180°; C15-B17-O18-H39 179°; C2 on C3 axial; N6 on C5 equatorial; C16 on C15 axial; B17 on C15 equatorial", "energy_above_the_lowest_kcal_per_mol": 0.00}
{"conformer": "2", "shape": "C1-C2-C3-C4 56°; C4-C5-N6-N7 117°; N6-N7-C8-C9 0°; C14-C15-B17-O18 179°; C15-B17-O18-H39 179°; C2 on C3 axial; N6 on C5 equatorial; C16 on C15 axial; B17 on C15 equatorial", "energy_above_the_lowest_kcal_per_mol": 2.68}
{"conformer": "3", "shape": "C1-C2-C3-C4 140°; C4-C5-N6-N7 119°; N6-N7-C8-C9 1°; C14-C15-B17-O18 21°; C15-B17-O18-H39 180°; C2 on C3 axial; N6 on C5 equatorial; C16 on C15 axial; B17 on C15 equatorial", "energy_above_the_lowest_kcal_per_mol": 4.41}

**CC[C@H]1C[C@H](NC(=O)[C@H]2CCCCCO2)C[C@H]1C(=O)O**

{"conformer": "1", "shape": "C1-C2-C3-C4 175°; C4-C5-N6-C7 74°; C5-N6-C7-O8 0°; N6-C7-C9-C10 -121°; C16-C17-C18-O19 28°", "energy_above_the_lowest_kcal_per_mol": 0.00}
{"conformer": "2", "shape": "C1-C2-C3-C4 176°; C4-C5-N6-C7 -56°; C5-N6-C7-O8 -1°; N6-C7-C9-C10 -121°; C16-C17-C18-O19 -140°", "energy_above_the_lowest_kcal_per_mol": 0.28}
{"conformer": "3", "shape": "C1-C2-C3-C4 65°; C4-C5-N6-C7 176°; C5-N6-C7-O8 2°; N6-C7-C9-C10 -122°; C16-C17-C18-O19 35°", "energy_above_the_lowest_kcal_per_mol": 0.34}
{"conformer": "4", "shape": "C1-C2-C3-C4 66°; C4-C5-N6-C7 121°; C5-N6-C7-O8 2°; N6-C7-C9-C10 -141°; C16-C17-C18-O19 11°", "energy_above_the_lowest_kcal_per_mol": 1.30}
{"conformer": "5", "shape": "C1-C2-C3-C4 -56°; C4-C5-N6-C7 -65°; C5-N6-C7-O8 0°; N6-C7-C9-C10 -143°; C16-C17-C18-O19 13°", "energy_above_the_lowest_kcal_per_mol": 1.76}